## Proton affinities of CC(C)CC(C)CC#N, computed (isolated molecules, 298.15 K, ±2 kJ/mol)

| ion formed | atom | proton affinity (kJ/mol) |
| --- | --- | --- |
| CC(C)CC(C)CC#[NH+] | N | 808 |